## Conformers (computed, isolated molecules, atoms numbered as in the SMILES, hydrogens last, ±0.4 kJ/mol)

### C[Si](C)(C)CC(=O)S(C)(=O)=O

{"conformer": "1", "shape": "C1-Si2-C5-C6 -142°; Si2-C5-C6-O7 91°; C5-C6-S8-C9 -175°", "relative_energy_kj_per_mol": 0.0}
{"conformer": "2", "shape": "C1-Si2-C5-C6 46°; Si2-C5-C6-O7 69°; C5-C6-S8-C9 172°", "relative_energy_kj_per_mol": 2.1}

### C[Si](C)(C)CC(=O)c1ccc([N+](=O)[O-])cc1

{"conformer": "1", "shape": "C1-Si2-C5-C6 -57°; Si2-C5-C6-O7 -84°; C5-C6-C8-C9 -176°; C10-C11-N12-O13 -179°", "relative_energy_kj_per_mol": 0.0}
{"conformer": "2", "shape": "C1-Si2-C5-C6 -59°; Si2-C5-C6-O7 -84°; C5-C6-C8-C9 180°; C10-C11-N12-O13 -2°", "relative_energy_kj_per_mol": 0.0}
{"conformer": "3", "shape": "C1-Si2-C5-C6 72°; Si2-C5-C6-O7 88°; C5-C6-C8-C9 -8°; C10-C11-N12-O13 178°", "relative_energy_kj_per_mol": 0.4}
{"conformer": "4", "shape": "C1-Si2-C5-C6 -125°; Si2-C5-C6-O7 92°; C5-C6-C8-C9 175°; C10-C11-N12-O13 0°", "relative_energy_kj_per_mol": 3.8}

### C[Si](C)(C)CC(=O)c1ccccc1

{"conformer": "1", "shape": "C1-Si2-C5-C6 61°; Si2-C5-C6-O7 -84°; C5-C6-C8-C9 -179°", "relative_energy_kj_per_mol": 0.0}
{"conformer": "2", "shape": "C1-Si2-C5-C6 177°; Si2-C5-C6-O7 -85°; C5-C6-C8-C9 3°", "relative_energy_kj_per_mol": 0.0}
{"conformer": "3", "shape": "C1-Si2-C5-C6 57°; Si2-C5-C6-O7 84°; C5-C6-C8-C9 174°", "relative_energy_kj_per_mol": 0.0}
{"conformer": "4", "shape": "C1-Si2-C5-C6 60°; Si2-C5-C6-O7 86°; C5-C6-C8-C9 173°", "relative_energy_kj_per_mol": 0.0}

### Cc1ccc(C(=O)CC2CCC2)cc1

{"conformer": "1", "shape": "C4-C5-C6-O7 2°; C5-C6-C8-C9 178°; C6-C8-C9-C10 -174°", "relative_energy_kj_per_mol": 0.0}
{"conformer": "2", "shape": "C4-C5-C6-O7 -175°; C5-C6-C8-C9 78°; C6-C8-C9-C10 61°", "relative_energy_kj_per_mol": 1.8}
{"conformer": "3", "shape": "C4-C5-C6-O7 180°; C5-C6-C8-C9 81°; C6-C8-C9-C10 169°", "relative_energy_kj_per_mol": 1.8}
{"conformer": "4", "shape": "C4-C5-C6-O7 -2°; C5-C6-C8-C9 -178°; C6-C8-C9-C10 172°", "relative_energy_kj_per_mol": 3.2}
{"conformer": "5", "shape": "C4-C5-C6-O7 -178°; C5-C6-C8-C9 80°; C6-C8-C9-C10 169°", "relative_energy_kj_per_mol": 4.2}

### Cc1ccc(C(=O)CCO)cc1

{"conformer": "1", "shape": "C4-C5-C6-O7 1°; C5-C6-C8-C9 176°; C6-C8-C9-O10 64°; C8-C9-O10-H22 -66°; hydrogen bond O10-H···O7 2.13 Å", "relative_energy_kj_per_mol": 0.0}
{"conformer": "2", "shape": "C4-C5-C6-O7 -1°; C5-C6-C8-C9 -175°; C6-C8-C9-O10 -64°; C8-C9-O10-H22 66°; hydrogen bond O10-H···O7 2.14 Å", "relative_energy_kj_per_mol": 0.0}
{"conformer": "3", "shape": "C4-C5-C6-O7 0°; C5-C6-C8-C9 -180°; C6-C8-C9-O10 180°; C8-C9-O10-H22 -180°", "relative_energy_kj_per_mol": 10.8}

### Cc1ccc(C(=O)CN)cc1

{"conformer": "1", "shape": "C4-C5-C6-O7 -180°; C5-C6-C8-N9 180°; C6-C8-N9-H19 57°", "relative_energy_kj_per_mol": 0.0}
{"conformer": "2", "shape": "C4-C5-C6-O7 180°; C5-C6-C8-N9 -178°; C6-C8-N9-H19 -54°", "relative_energy_kj_per_mol": 0.1}
{"conformer": "3", "shape": "C4-C5-C6-O7 2°; C5-C6-C8-N9 172°; C6-C8-N9-H19 139°; hydrogen bond N9-H···O7 2.14 Å", "relative_energy_kj_per_mol": 3.2}
{"conformer": "4", "shape": "C4-C5-C6-O7 6°; C5-C6-C8-N9 -70°; C6-C8-N9-H19 178°", "relative_energy_kj_per_mol": 11.1}